Enthalpies of isomers of C9H15FN2O4, computed (isolated molecules, 298.15 K, ±0.3 kcal/mol)

isomer,ΔH relative to the lowest isomer listed (kcal/mol)
CO[C@H]1O[C@H](NN)[C@H]2[C@H]1CC[C@@]2(F)C(=O)O,9.7
CO[C@H]1O[C@H](NN)[C@H]2[C@H]1CC[C@]2(F)C(=O)O,8.3
CO[C@H]1O[C@H](NN)[C@@H]2[C@H]1CC[C@@]2(F)C(=O)O,0.4
CO[C@H]1O[C@H](NN)[C@H]2[C@@H]1CC[C@]2(F)C(=O)O,0.0